**Conformers, calculated (gas phase, atoms numbered as in the SMILES, hydrogens last, ±0.1 kcal/mol)**

CSc1ccc(CCO)cc1:

| conformer | shape | relative energy (kcal/mol) |
| --- | --- | --- |
| 1 | C1-S2-C3-C4 0°; C5-C6-C7-C8 -95°; C6-C7-C8-O9 62°; C7-C8-O9-H21 -59° | 0.00 |
| 2 | C1-S2-C3-C4 52°; C5-C6-C7-C8 -94°; C6-C7-C8-O9 61°; C7-C8-O9-H21 -59° | 0.97 |
| 3 | C1-S2-C3-C4 1°; C5-C6-C7-C8 -87°; C6-C7-C8-O9 -177°; C7-C8-O9-H21 -63° | 1.39 |
| 4 | C1-S2-C3-C4 122°; C5-C6-C7-C8 88°; C6-C7-C8-O9 180°; C7-C8-O9-H21 -180° | 2.07 |
| 5 | C1-S2-C3-C4 123°; C5-C6-C7-C8 -87°; C6-C7-C8-O9 -180°; C7-C8-O9-H21 -179° | 2.11 |

CSc1ccc(S(C)(=O)=O)cc1:

| conformer | shape | relative energy (kcal/mol) |
| --- | --- | --- |
| 1 | C1-S2-C3-C4 0°; C5-C6-S7-C8 92° | 0.00 |
| 2 | C1-S2-C3-C4 3°; C5-C6-S7-C8 95° | 0.02 |

Cc1ccc(-c2ccc(C3CC3)cc2)cc1:

| conformer | shape | relative energy (kcal/mol) |
| --- | --- | --- |
| 1 | C4-C5-C6-C7 39°; C8-C9-C10-C11 -138° | 0.00 |
| 2 | C4-C5-C6-C7 142°; C8-C9-C10-C11 -63° | 0.90 |